Conformers of C[C@@H](Cc1ccccc1)[C@@H]1CN[C@@H](F)[C@]2(N)CCN[C@H]12, calculated (gas phase, atoms numbered as in the SMILES, hydrogens last, ±0.1 kcal/mol)

conformer: shape | energy above the lowest (kcal/mol)
1: C1-C2-C3-C4 -57°; C2-C3-C4-C5 -70°; C1-C2-C10-C11 -180°; C13-C15-N16-H37 -69°; C2 on C10 equatorial; F14 on C13 equatorial; N16 on C15 axial; C17 on C15 equatorial; N19 on C20 axial | 0.00
2: C1-C2-C3-C4 -178°; C2-C3-C4-C5 64°; C1-C2-C10-C11 64°; C13-C15-N16-H37 61° | 0.24
3: C1-C2-C3-C4 -60°; C2-C3-C4-C5 107°; C1-C2-C10-C11 174°; C13-C15-N16-H37 60° | 0.93
4: C1-C2-C3-C4 -70°; C2-C3-C4-C5 102°; C1-C2-C10-C11 -74°; C13-C15-N16-H37 58° | 1.21
5: C1-C2-C3-C4 -69°; C2-C3-C4-C5 -70°; C1-C2-C10-C11 -83°; C13-C15-N16-H37 -71°; C2 on C10 equatorial; F14 on C13 equatorial; N16 on C15 axial; C17 on C15 equatorial; N19 on C20 axial | 1.48